**Bonds broken and formed (computed, gas phase, 298.15 K, bond dissociation enthalpies in kJ/mol, machine-learned potential, ±1.8 kJ/mol)**

CNC1CCNC1 + [H][H] -> NC1CCNC1 + C; broken N-C in CNC1CCNC1 341, H-H in [H][H] 435; formed N-H in NC1CCNC1 415, C-H in C 438; ΔH 776 - 853 = -77 kJ/mol